# Computed enthalpies of homolysis (isolated molecules, 298.15 K, some bonds left out, ±0.5 kcal/mol)

## Cc1n[nH]c(C=NO)n1

| bond | radicals formed | enthalpy of homolysis (kcal/mol) |
| --- | --- | --- |
| C-C | Cc1n[c][nH]n1 + [CH]=NO | 118.7 |
| C-C | [CH3] + ON=Cc1n[c]n[nH]1 | 111.8 |
| C-H | Cc1n[nH]c([C]=NO)n1 + [H] | 108.5 |
| N-H | CC1=N[N]C(C=NO)=N1 + [H] | 101.7 |
| C-H | [CH2]c1n[nH]c(C=NO)n1 + [H] | 92.4 |
| N-O | Cc1n[nH]c(C=[N])n1 + [OH] | 64.2 |

## Cc1n[nH]cc1C#N

| bond | radicals formed | enthalpy of homolysis (kcal/mol) |
| --- | --- | --- |
| C-H | Cc1n[nH][c]c1C#N + [H] | 120.6 |
| C-C | [CH3] + N#Cc1[c]n[nH]c1 | 112.5 |
| C-H | [CH2]c1n[nH]cc1C#N + [H] | 92.6 |

## Cc1n[nH]nc1Br

| bond | radicals formed | enthalpy of homolysis (kcal/mol) |
| --- | --- | --- |
| C-C | [CH3] + Brc1[c]n[nH]n1 | 114.6 |
| N-H | CC1=N[N]N=C1Br + [H] | 105.2 |
| C-H | [CH2]c1n[nH]nc1Br + [H] | 92.8 |
| C-Br | Cc1[c]n[nH]n1 + [Br] | 86.4 |

## Cc1n[nH]nc1C#N

| bond | radicals formed | enthalpy of homolysis (kcal/mol) |
| --- | --- | --- |
| C-C | Cc1[c]n[nH]n1 + [C]#N | 138.4 |
| C-C | [CH3] + N#Cc1[c]n[nH]n1 | 115.0 |
| N-H | CC1=N[N]N=C1C#N + [H] | 110.6 |
| C-H | [CH2]c1n[nH]nc1C#N + [H] | 93.0 |

## Cc1n[nH]nc1CNc1ccnc(C(F)(F)F)c1

| bond | radicals formed | enthalpy of homolysis (kcal/mol) |
| --- | --- | --- |
| C-F | Cc1n[nH]nc1CNc1ccnc([C](F)F)c1 + [F] | 120.7 |
| C-H | Cc1n[nH]nc1CNc1[c]cnc(C(F)(F)F)c1 + [H] | 114.5 |
| C-H | Cc1n[nH]nc1CNc1[c]c(C(F)(F)F)ncc1 + [H] | 114.3 |
| C-C | [CH3] + FC(F)(F)c1cc(NCc2[c]n[nH]n2)ccn1 | 113.2 |
| C-H | Cc1n[nH]nc1CNc1c[c]nc(C(F)(F)F)c1 + [H] | 108.3 |
| N-H | CC1=N[N]N=C1CNc1ccnc(C(F)(F)F)c1 + [H] | 105.9 |
| C-N | Cc1n[nH]nc1C[NH] + FC(F)(F)c1c[c]ccn1 | 105.6 |
| C-C | Cc1n[nH]nc1CNc1c[c]ncc1 + F[C](F)F | 105.0 |
| C-C | Cc1[c]n[nH]n1 + [CH2]Nc1ccnc(C(F)(F)F)c1 | 102.9 |
| N-H | Cc1n[nH]nc1C[N]c1ccnc(C(F)(F)F)c1 + [H] | 94.7 |
| C-H | [CH2]c1n[nH]nc1CNc1ccnc(C(F)(F)F)c1 + [H] | 92.6 |
| C-H | Cc1n[nH]nc1[CH]Nc1ccnc(C(F)(F)F)c1 + [H] | 80.9 |
| C-N | [CH2]c1n[nH]nc1C + [NH]c1ccnc(C(F)(F)F)c1 | 69.7 |

## Cc1nc(C(=O)O)[nH]c1C(F)F

| bond | radicals formed | enthalpy of homolysis (kcal/mol) |
| --- | --- | --- |
| O-H | Cc1nc(C([O])=O)[nH]c1C(F)F + [H] | 113.7 |
| C-C | Cc1[c][nH]c(C(=O)O)n1 + F[CH]F | 112.7 |
| C-O | Cc1nc([C]=O)[nH]c1C(F)F + [OH] | 112.4 |
| C-C | Cc1n[c][nH]c1C(F)F + O=[C]O | 111.7 |
| C-C | [CH3] + O=C(O)c1n[c]c(C(F)F)[nH]1 | 111.3 |
| C-F | Cc1nc(C(=O)O)[nH]c1[CH]F + [F] | 106.1 |
| N-H | CC1=C(C(F)F)[N]C(C(=O)O)=N1 + [H] | 98.8 |
| C-H | Cc1nc(C(=O)O)[nH]c1[C](F)F + [H] | 95.3 |
| C-H | [CH2]c1nc(C(=O)O)[nH]c1C(F)F + [H] | 92.0 |